# Enthalpies of isomers (computed, isolated molecules, 298.15 K, ±0.2 kcal/mol)

## C7H10O2S2

isomer	ΔH relative to the lowest isomer listed (kcal/mol)
O[C@@H](S)[C@@H](O)Cc1cccs1	0.6
O[C@H](Cc1cccs1)[C@@H](O)S	0.0

## C5H8F2O2

isomer	ΔH relative to the lowest isomer listed (kcal/mol)
CO/C=C\OCC(F)F	0.3
CO/C=C/OCC(F)F	0.0